Acidities of CSC(C)(C)COC(C)=O, calculated (gas phase, 298.15 K, ±0.02 eV):

ion formed: atom | deprotonation enthalpy (eV)
[CH2-]C(=O)OCC(C)(C)SC: C | 15.917